Conformers (calculated, gas phase, atoms numbered as in the SMILES, hydrogens last, ±0.1 kcal/mol)

**CC(=O)[C@H]1CO[C@H](S)C1**

{"conformer": "1", "shape": "C1-C2-C4-C5 78°; O6-C7-S8-H17 60°", "relative_energy_kcal_per_mol": 0.00}
{"conformer": "2", "shape": "C1-C2-C4-C5 173°; O6-C7-S8-H17 58°", "relative_energy_kcal_per_mol": 0.31}
{"conformer": "3", "shape": "C1-C2-C4-C5 -54°; O6-C7-S8-H17 62°", "relative_energy_kcal_per_mol": 0.95}
{"conformer": "4", "shape": "C1-C2-C4-C5 74°; O6-C7-S8-H17 -165°", "relative_energy_kcal_per_mol": 2.06}
{"conformer": "5", "shape": "C1-C2-C4-C5 178°; O6-C7-S8-H17 -172°", "relative_energy_kcal_per_mol": 2.20}

**CC(=O)[C@H]1CO[C@@H](S)C1**

{"conformer": "1", "shape": "C1-C2-C4-C5 81°; O6-C7-S8-H17 96°", "relative_energy_kcal_per_mol": 0.00}
{"conformer": "2", "shape": "C1-C2-C4-C5 61°; O6-C7-S8-H17 -61°", "relative_energy_kcal_per_mol": 0.41}
{"conformer": "3", "shape": "C1-C2-C4-C5 -175°; O6-C7-S8-H17 -63°", "relative_energy_kcal_per_mol": 1.07}
{"conformer": "4", "shape": "C1-C2-C4-C5 -155°; O6-C7-S8-H17 -52°", "relative_energy_kcal_per_mol": 1.18}
{"conformer": "5", "shape": "C1-C2-C4-C5 -57°; O6-C7-S8-H17 -69°", "relative_energy_kcal_per_mol": 2.35}

**NC(=O)CNC(=O)c1cccc(C(N)=O)c1**

{"conformer": "1", "shape": "H17-N1-C2-O3 -177°; N1-C2-C4-N5 -67°; C2-C4-N5-C6 83°; C4-N5-C6-O7 -2°; N5-C6-C8-C9 -21°; hydrogen bond N1-H···O7 2.03 Å", "relative_energy_kcal_per_mol": 0.00}
{"conformer": "2", "shape": "H17-N1-C2-O3 -5°; N1-C2-C4-N5 -68°; C2-C4-N5-C6 84°; C4-N5-C6-O7 -3°; N5-C6-C8-C9 164°; hydrogen bond N1-H···O7 2.03 Å", "relative_energy_kcal_per_mol": 0.02}
{"conformer": "3", "shape": "H17-N1-C2-O3 -178°; N1-C2-C4-N5 176°; C2-C4-N5-C6 168°; C4-N5-C6-O7 4°; N5-C6-C8-C9 -18°", "relative_energy_kcal_per_mol": 0.18}
{"conformer": "4", "shape": "H17-N1-C2-O3 -179°; N1-C2-C4-N5 176°; C2-C4-N5-C6 173°; C4-N5-C6-O7 3°; N5-C6-C8-C9 -11°", "relative_energy_kcal_per_mol": 0.30}
{"conformer": "5", "shape": "H17-N1-C2-O3 -178°; N1-C2-C4-N5 -176°; C2-C4-N5-C6 -168°; C4-N5-C6-O7 -3°; N5-C6-C8-C9 -164°", "relative_energy_kcal_per_mol": 0.91}

**COC(=O)CSC(=O)C[N+](=O)[O-]**

{"conformer": "1", "shape": "C1-O2-C3-O4 -2°; O2-C3-C5-S6 -166°; C3-C5-S6-C7 65°; C5-S6-C7-O8 6°; S6-C7-C9-N10 -160°", "relative_energy_kcal_per_mol": 0.00}
{"conformer": "2", "shape": "C1-O2-C3-O4 -1°; O2-C3-C5-S6 -169°; C3-C5-S6-C7 66°; C5-S6-C7-O8 7°; S6-C7-C9-N10 -156°", "relative_energy_kcal_per_mol": 0.00}
{"conformer": "3", "shape": "C1-O2-C3-O4 3°; O2-C3-C5-S6 22°; C3-C5-S6-C7 60°; C5-S6-C7-O8 2°; S6-C7-C9-N10 -172°", "relative_energy_kcal_per_mol": 1.01}
{"conformer": "4", "shape": "C1-O2-C3-O4 0°; O2-C3-C5-S6 -178°; C3-C5-S6-C7 -176°; C5-S6-C7-O8 3°; S6-C7-C9-N10 -166°", "relative_energy_kcal_per_mol": 1.25}

**CC(=O)CC(=O)C(=O)CCN**

{"conformer": "1", "shape": "C1-C2-C4-C5 -159°; C2-C4-C5-O6 -124°; C4-C5-C7-O8 18°; C5-C7-C9-C10 67°; C7-C9-C10-N11 63°; hydrogen bond N11-H···O3 2.26 Å", "relative_energy_kcal_per_mol": 0.00}
{"conformer": "2", "shape": "C1-C2-C4-C5 -171°; C2-C4-C5-O6 -118°; C4-C5-C7-O8 23°; C5-C7-C9-C10 174°; C7-C9-C10-N11 -65°", "relative_energy_kcal_per_mol": 0.27}
{"conformer": "3", "shape": "C1-C2-C4-C5 -145°; C2-C4-C5-O6 -118°; C4-C5-C7-O8 -3°; C5-C7-C9-C10 -96°; C7-C9-C10-N11 51°", "relative_energy_kcal_per_mol": 0.28}
{"conformer": "4", "shape": "C1-C2-C4-C5 166°; C2-C4-C5-O6 121°; C4-C5-C7-O8 -23°; C5-C7-C9-C10 174°; C7-C9-C10-N11 -65°", "relative_energy_kcal_per_mol": 0.39}
{"conformer": "5", "shape": "C1-C2-C4-C5 -173°; C2-C4-C5-O6 -116°; C4-C5-C7-O8 24°; C5-C7-C9-C10 177°; C7-C9-C10-N11 177°", "relative_energy_kcal_per_mol": 1.15}

**NS(=O)(=O)c1cc2ccccc2c(OC(=O)O)c1S(N)(=O)=O**

{"conformer": "1", "shape": "H23-N1-S2-O3 174°; N1-S2-C5-C6 109°; C12-C13-O14-C15 118°; C13-O14-C15-O16 -3°; O14-C15-O17-H30 -179°; hydrogen bond N1-H···O21 1.91 Å; hydrogen bond N20-H···O4 1.96 Å; hydrogen bond N20-H···O16 2.16 Å", "relative_energy_kcal_per_mol": 0.00}
{"conformer": "2", "shape": "H23-N1-S2-O3 -29°; N1-S2-C5-C6 107°; C12-C13-O14-C15 117°; C13-O14-C15-O16 -3°; O14-C15-O17-H30 -179°; hydrogen bond N1-H···O22 1.99 Å; hydrogen bond N20-H···O16 2.14 Å; hydrogen bond N20-H···O4 1.97 Å", "relative_energy_kcal_per_mol": 1.16}
{"conformer": "3", "shape": "H23-N1-S2-O3 28°; N1-S2-C5-C6 -106°; C12-C13-O14-C15 90°; C13-O14-C15-O16 -11°; O14-C15-O17-H30 -14°; hydrogen bond N1-H···O22 2.00 Å; hydrogen bond N20-H···O4 1.94 Å", "relative_energy_kcal_per_mol": 5.82}
{"conformer": "4", "shape": "H23-N1-S2-O3 112°; N1-S2-C5-C6 136°; C12-C13-O14-C15 -111°; C13-O14-C15-O16 2°; O14-C15-O17-H30 178°; hydrogen bond N1-H···O22 2.16 Å; hydrogen bond N20-H···O16 2.09 Å", "relative_energy_kcal_per_mol": 7.42}